## Tautomeric equilibria (calculated, isolated molecules, 298.15 K, ±2 kJ/mol)

tautomer A: tautomer B | ΔH (A to B) (kJ/mol) | ΔG (A to B) (kJ/mol) | B at equilibrium (%)
CN=C(C=C(C)O)CCl: CN=C(CCl)CC(C)=O | 8.1 | 2.0 | 31
C=C(O)CC(CCl)=NC: CN=C(CCl)CC(C)=O | -45.6 | -49.4 | >99
CNC(=CC(C)=O)CCl: CN=C(CCl)CC(C)=O | 29.5 | 26.6 | <1
C=C(O)C=C(CCl)NC: CN=C(CCl)CC(C)=O | -46.5 | -53.9 | >99
CC(O)=NC=C=Cc1ccc(C)cc1: CC(=O)NC=C=Cc1ccc(C)cc1 | -52.2 | -53.3 | >99
C=C(O)NC=C=Cc1ccc(C)cc1: CC(=O)NC=C=Cc1ccc(C)cc1 | -103.6 | -106.3 | >99
CC(=O)OCC=CC(O)=CO: CC(=O)OCC=CC(=O)CO | -31.6 | -32.0 | >99
CC(=O)OCC=CC(O)C=O: CC(=O)OCC=CC(=O)CO | -24.6 | -27.9 | >99
C=C(O)OCC=CC(O)C=O: CC(=O)OCC=CC(=O)CO | -140.5 | -143.6 | >99
C=C(O)OCC=CC(O)=CO: CC(=O)OCC=CC(=O)CO | -154.3 | -158.8 | >99
CSc1c[nH]c(=N)[nH]1: CSc1c[nH]c(N)n1 | -40.9 | -40.4 | >99
CSc1cnc(N)[nH]1: CSc1c[nH]c(N)n1 | -8.4 | -9.3 | 98
CC(C)=C1NC(Cc2ccccc2)=CO1: CC(C)c1nc(Cc2ccccc2)co1 | -100.3 | -97.7 | >99
NCc1cccc(S(=O)(=O)NC=CO)c1: NCc1cccc(S(=O)(=O)NCC=O)c1 | -17.7 | -19.8 | >99
C=C(O)CC(O)c1ccncc1: CC(=O)CC(O)c1ccncc1 | -53.5 | -56.4 | >99
CC(O)=CC(O)c1ccncc1: CC(=O)CC(O)c1ccncc1 | -47.6 | -49.2 | >99
N=C(O)C1OCOO1: NC(=O)C1OCOO1 | -48.2 | -49.8 | >99